## Computed conformers of OB(O)[C@@H]1[C@H]2CCN[C@@H]2O[C@@H]1C(F)F (gas phase, atoms numbered as in the SMILES, hydrogens last, machine-learned potential, ±0.1 kcal/mol)

conformer: shape | relative energy (kcal/mol)
- 1: H15-O1-B2-O3 -4°; O1-B2-O3-H16 179°; O1-B2-C4-C5 39°; O10-C11-C12-F13 176° | 0.00
- 2: H15-O1-B2-O3 -179°; O1-B2-O3-H16 1°; O1-B2-C4-C5 -24°; O10-C11-C12-F13 49° | 0.48
- 3: H15-O1-B2-O3 -4°; O1-B2-O3-H16 5°; O1-B2-C4-C5 6°; O10-C11-C12-F13 163° | 1.91
- 4: H15-O1-B2-O3 180°; O1-B2-O3-H16 -179°; O1-B2-C4-C5 -123°; O10-C11-C12-F13 -61° | 3.20
- 5: H15-O1-B2-O3 -1°; O1-B2-O3-H16 1°; O1-B2-C4-C5 -20°; O10-C11-C12-F13 -71° | 3.30